# Enthalpies of isomers (calculated, gas phase, 298.15 K)

## C7H9ClF2 (±0.2 kcal/mol)

isomer: relative enthalpy (kcal/mol)
- FC(F)/C=C(/CCl)C1CC1: 0.0
- FC(F)/C=C(\CCl)C1CC1: 0.6

## C11H12N4O3S (±0.8 kcal/mol)

- Nc1nn[nH]c1S[C@H](C(=O)O)c1cccc(CO)c1: 0.0
- COc1ncc(/N=C/c2ccc(S(C)(=O)=O)nc2)[nH]1: 19.4
- COc1cc(NC(=O)Nc2sccc2NO)ccn1: 23.1
- O=C(COCCn1nncc1/C=N\O)c1ccsc1: 68.5
- N#C[C@H]1NCCC[C@H]1C(=O)Cc1sncc1[N+](=O)[O-]: 68.7

## C8H10F2O (±0.2 kcal/mol)

- C=C[C@H]1CC[C@H](C(F)F)C1=O: 0.0
- C=C[C@H]1CC[C@@H](C(F)F)C1=O: 0.6

## C12H20N2OS (±0.7 kcal/mol)

- O=C(NC1CCCC1)[C@]12CCC[C@H]1SCN2: 0.0
- CC(C)(C)n1nc(CO)c2c1CCCCS2: 22.3
- CC[C@]12CC[C@@H](CCO)N(C#N)[C@H]1CCS2: 23.2
- CC[C@H]1N[C@H]2CC[C@](S)(C#N)CC[C@@H]2CO1: 24.3
- O=C(C1CCNCC1)[C@]12CCC[C@H]1SNC2: 29.4
- O=C(C[C@H]1CC[C@H]2NC[C@H]2C1)N1CCSC1: 30.2

## C6H15NO3 (±0.5 kcal/mol)

- NCCOCOCCCO: 0.0
- CN(C)COCOCCO: 6.1
- COC(CO)(OC)N(C)C: 6.3
- COCCOCOCCN: 10.9

## C10H18O2 (±0.5 kcal/mol)

- CC(C)[C@H]1CCCC[C@@H]1C(=O)O: 0.0
- CC(=O)[C@H]1CCC[C@@H](C(C)C)O1: 22.7
- COC(=O)C/C=C/CC(C)(C)C: 26.6

## C21H29NO2 (±0.3 kcal/mol)

- CCOC(C)(C)[C@H]1OCCC[C@@H]1[C@H](C)c1cnc2ccccc2c1: 0.0
- CCOC(C)(C)[C@H]1OCCC[C@@H]1[C@@H](C)c1cnc2ccccc2c1: 1.6
- CCOC(C)(C)[C@H]1OCCC[C@H]1[C@H](C)c1cnc2ccccc2c1: 3.7
- CCOC(C)(C)[C@H]1OCCC[C@H]1[C@@H](C)c1cnc2ccccc2c1: 4.0

## C9H9N5S (±0.2 kcal/mol)

- NNc1cccnc1/N=C/c1ccsn1: 0.0
- NNc1cccnc1/N=C\c1ccsn1: 5.6